# Reaction enthalpies from bond strengths, computed (gas phase, 298.15 K, bond dissociation enthalpies in kJ/mol, from a machine-learned potential, ±2 kJ/mol)

C#Cc1nc(C2CC2)co1 + F -> Fc1nc(C2CC2)co1 + C#C; broken C-C in C#Cc1nc(C2CC2)co1 592.5, F-H in F 570.3; formed C-F in Fc1nc(C2CC2)co1 537.4, C-H in C#C 557.2; ΔH 1162.8 - 1094.6 = 68.2 kJ/mol